Bond dissociation enthalpy by substituent (computed, gas phase, 298.15 K, from a machine-learned potential, ±2 kJ/mol):

substituent: molecule; product; bond dissociation enthalpy (kJ/mol)
formyl: O=CC1CCN(C2CC2)CC1; O=CC1C[CH]N(C2CC2)CC1 + [H]; 386
methoxycarbonyl: COC(=O)C1CCN(C2CC2)CC1; COC(=O)C1C[CH]N(C2CC2)CC1 + [H]; 387
dimethylamino: CN(C)C1CCN(C2CC2)CC1; CN(C)C1C[CH]N(C2CC2)CC1 + [H]; 387
acetoxy: CC(=O)OC1CCN(C2CC2)CC1; CC(=O)OC1C[CH]N(C2CC2)CC1 + [H]; 387
vinyl: C=CC1CCN(C2CC2)CC1; C=CC1C[CH]N(C2CC2)CC1 + [H]; 387

ethyl: CCc1ccnc(Br)n1; CCc1[c]cnc(Br)n1 + [H]; 481
isopropyl: CC(C)c1ccnc(Br)n1; CC(C)c1[c]cnc(Br)n1 + [H]; 481
H: Brc1ncccn1; Brc1nc[c]cn1 + [H]; 482
trifluoromethyl: FC(F)(F)c1ccnc(Br)n1; FC(F)(F)c1[c]cnc(Br)n1 + [H]; 488
cyano: N#Cc1ccnc(Br)n1; N#Cc1[c]cnc(Br)n1 + [H]; 488

H: CC(F)F; C[C](F)F + [H]; 423
4-cyanophenyl: N#Cc1ccc(CC(F)F)cc1; N#Cc1ccc(C[C](F)F)cc1 + [H]; 425
hydroxymethyl: OCCC(F)F; OCC[C](F)F + [H]; 426
ethynyl: C#CCC(F)F; C#CC[C](F)F + [H]; 429
carboxy: O=C(O)CC(F)F; O=C(O)C[C](F)F + [H]; 431